Calculated positions (Å), displacements from the relaxed shape (Å), forces (eV/Å, ±0.009) and work on the way back, half of force times distance (eV), distorted molecules. Atoms in the order of the SMILES, hydrogens last

# Nc1ccc([C@H]2C=C(CCO)C2)cc1

{"atoms": ["N", "C", "C", "C", "C", "C", "C", "C", "C", "C", "O", "C", "C", "C", "H", "H", "H", "H", "H", "H", "H", "H", "H", "H", "H", "H", "H", "H", "H"],
 "positions": [[-3.799, -2.359, 2.016], [-2.937, -1.572, 1.18], [-1.691, -1.284, 1.697], [-0.69, -0.6, 0.816], [-1.232, -0.212, -0.493], [-0.283, 0.519, -1.42], [0.534, 1.724, -0.916], [1.715, 1.196, -1.064], [3.171, 1.562, -0.749], [3.726, 0.924, 0.458], [2.968, 1.155, 1.665], [1.208, -0.127, -1.639], [-2.518, -0.529, -0.944], [-3.317, -1.199, -0.068], [-3.633, -2.229, 3.093], [-4.799, -2.19, 1.873], [-1.322, -1.515, 2.626], [0.162, -0.282, 1.165], [-0.67, 0.799, -2.283], [0.277, 2.658, -0.474], [3.803, 1.369, -1.659], [3.176, 2.671, -0.66], [4.758, 1.169, 0.562], [3.629, -0.184, 0.249], [2.048, 1.254, 1.412], [1.309, -1.023, -1.085], [1.367, -0.351, -2.685], [-2.721, -0.261, -1.896], [-4.322, -1.487, -0.464]],
 "displacements": [[-0.016, -0.035, -0.009], [-0.003, 0.011, -0.018], [-0.042, -0.047, 0.07], [0.097, -0.049, 0.032], [-0.064, -0.022, 0.017], [-0.055, -0.021, 0.004], [-0.001, -0.003, -0.056], [-0.034, 0.003, 0.014], [0.024, -0.055, 0.052], [0.046, 0.012, 0.016], [0.012, -0.121, 0.062], [0.017, -0.03, 0.011], [-0.069, 0.013, -0.016], [0.006, 0.029, 0.024], [-0.026, -0.025, 0.085], [-0.038, 0.02, 0.057], [0.005, -0.005, 0.002], [-0.04, 0.015, 0.022], [0.064, 0.039, 0.082], [0.076, -0.013, -0.024], [0.015, -0.004, -0.007], [-0.015, -0.025, -0.02], [0.045, -0.028, -0.064], [-0.02, -0.011, -0.043], [0.027, 0.011, 0.035], [-0.054, -0.03, -0.031], [-0.08, -0.05, 0.006], [0.052, 0.015, 0.03], [-0.01, 0.006, -0.02]],
 "forces": [[-0.283, 0.55, 2.296], [-0.373, -1.123, 2.905], [3.067, 2.524, -4.39], [-9.445, -2.195, -2.263], [2.634, 0.251, 1.152], [3.068, -0.702, 3.791], [-1.565, 0.164, 0.963], [3.176, -2.147, -0.409], [-1.35, 2.316, -2.075], [-1.59, -2.774, 0.322], [0.949, 0.439, -0.492], [-1.839, 1.138, -0.246], [2.882, -0.28, 3.43], [-2.853, -0.602, -2.01], [-0.154, -0.202, -3.019], [0.624, -0.01, -0.167], [0.163, -0.816, 2.231], [4.566, 1.415, 1.62], [-2.269, 0.717, -4.126], [-0.502, 0.676, 0.14], [-0.467, -0.171, 0.892], [0.159, -0.459, 0.176], [0.556, 0.285, 0.635], [0.586, 0.813, 0.328], [-0.076, 0.013, -0.171], [0.353, -0.766, 0.788], [0.438, 0.149, -0.308], [-1.215, 0.659, -2.726], [0.76, 0.141, 0.734]],
 "work": [[0.018], [0.032], [0.277], [0.441], [0.077], [0.069], [0.026], [0.06], [0.134], [0.051], [0.036], [0.034], [0.129], [0.041], [0.124], [0.017], [-0.005], [0.063], [0.228], [0.025], [0.006], [-0.003], [0.012], [0.017], [0.004], [0.01], [0.022], [0.068], [0.011]]}

Sum of the work: 2.024 eV. Energy above the relaxed shape: 2.041 eV

# OB(O)OCc1ccc(C(F)(F)F)cc1

{"atoms": ["O", "B", "O", "O", "C", "C", "C", "C", "C", "C", "F", "F", "F", "C", "C", "H", "H", "H", "H", "H", "H", "H", "H"],
 "positions": [[0.402, -2.666, -1.382], [1.352, -1.957, -2.129], [2.569, -2.669, -2.539], [1.35, -0.577, -2.435], [0.144, 0.081, -2.297], [-0.093, 0.387, -0.874], [0.95, 0.627, 0.01], [0.63, 1.043, 1.383], [-0.642, 1.013, 1.828], [-0.937, 1.312, 3.331], [-2.216, 1.582, 3.501], [-0.521, 0.26, 3.995], [-0.214, 2.359, 3.641], [-1.662, 0.711, 0.906], [-1.393, 0.41, -0.395], [-0.286, -1.959, -0.97], [2.511, -3.584, -2.097], [0.354, 0.976, -2.818], [-0.606, -0.384, -2.78], [1.938, 0.703, -0.302], [1.522, 1.223, 2.024], [-2.746, 0.681, 1.337], [-2.259, 0.225, -1.033]],
 "displacements": [[-0.016, -0.061, -0.012], [-0.048, 0.008, -0.049], [0.055, -0.013, -0.1], [-0.002, 0.079, 0.043], [-0.032, -0.026, 0.001], [0.02, -0.027, -0.025], [0.02, -0.076, -0.023], [-0.033, 0.039, 0.025], [0.011, -0.01, 0.015], [-0.019, -0.006, 0.072], [-0.011, -0.01, 0.009], [0.068, -0.02, -0.046], [-0.012, -0.005, -0.048], [0.037, -0.024, -0.042], [0.031, -0.019, -0.014], [-0.025, 0.073, 0.04], [0.015, -0.034, 0.0], [0.022, -0.059, 0.028], [0.078, 0.014, -0.036], [-0.011, 0.023, 0.026], [0.05, -0.005, -0.015], [-0.029, -0.067, 0.03], [-0.021, 0.023, 0.024]],
 "forces": [[-1.609, 3.578, 0.42], [2.55, -0.638, -0.164], [-2.963, -0.642, 1.936], [1.072, -3.605, -0.123], [2.7, 1.972, 1.324], [-0.16, -0.091, 0.658], [-2.375, 1.46, 2.402], [3.234, -1.261, -2.073], [-1.834, 0.222, 0.551], [0.8, -0.477, -4.555], [-0.292, -0.219, 0.949], [-0.387, -0.351, 1.509], [0.335, 0.916, 1.32], [-2.261, 0.105, 2.649], [-1.086, 0.025, -0.306], [2.343, -2.624, -1.332], [0.184, 2.131, -1.131], [-0.366, 1.379, -0.582], [-2.859, -1.759, -1.345], [1.506, -0.211, -0.551], [-1.04, 0.07, -0.341], [2.059, 0.089, -1.122], [0.447, -0.069, -0.097]],
 "work": [[0.099], [0.06], [0.174], [0.146], [0.068], [0.009], [0.107], [0.104], [0.007], [0.17], [-0.007], [0.044], [0.036], [0.099], [0.015], [0.152], [0.035], [0.053], [0.1], [0.018], [0.024], [0.05], [0.007]]}

Sum of the work: 1.567 eV. Energy above the relaxed shape: 1.619 eV

# COCC(=C=O)P(C)C

{"atoms": ["C", "O", "C", "C", "C", "O", "P", "C", "C", "H", "H", "H", "H", "H", "H", "H", "H", "H", "H", "H"],
 "positions": [[1.544, -0.777, -1.835], [0.95, -1.392, -0.663], [-0.558, -1.281, -0.734], [-0.813, 0.432, -0.558], [-1.406, 1.02, -1.597], [-1.975, 1.406, -2.489], [-0.716, 1.315, 0.925], [-1.209, 0.113, 2.185], [1.121, 1.203, 1.381], [2.613, -1.04, -1.615], [1.523, 0.343, -1.732], [1.172, -1.256, -2.769], [-0.893, -1.817, -0.042], [-0.934, -1.501, -1.718], [-2.304, -0.237, 2.158], [-1.346, 0.355, 3.199], [-0.772, -0.93, 2.043], [1.38, 0.127, 1.211], [1.576, 1.89, 0.48], [1.114, 1.687, 2.271]],
 "displacements": [[-0.021, -0.007, -0.047], [0.068, -0.037, 0.037], [-0.046, -0.132, 0.028], [0.115, 0.139, 0.008], [0.091, 0.081, -0.033], [0.029, -0.104, -0.052], [0.045, 0.032, -0.026], [0.078, 0.066, -0.017], [0.068, -0.021, 0.144], [-0.001, -0.014, 0.066], [0.066, 0.026, 0.059], [-0.019, -0.092, -0.03], [0.035, -0.055, -0.079], [-0.03, 0.022, -0.003], [0.042, -0.065, 0.074], [-0.207, -0.129, 0.009], [-0.058, -0.051, -0.103], [-0.061, -0.08, -0.006], [0.019, 0.073, 0.005], [-0.145, 0.01, 0.064]],
 "forces": [[1.531, -0.401, 1.886], [-2.829, 0.002, -1.19], [5.731, 8.098, -5.456], [-0.776, -3.49, -1.403], [1.606, -2.383, 3.649], [-1.555, 1.657, -3.107], [0.916, 1.253, 1.837], [-2.811, -3.686, -1.225], [-0.838, -0.151, -6.439], [-0.766, 0.163, -0.953], [-0.566, -1.049, -0.668], [0.25, 0.763, 0.555], [-2.994, -4.024, 5.847], [0.007, -0.443, -0.338], [0.814, 0.794, -1.114], [1.326, 0.983, 1.469], [0.277, 1.449, 0.518], [0.308, 1.157, 0.797], [-0.534, -1.66, 2.461], [0.905, 0.969, 2.873]],
 "work": [[0.059], [0.118], [0.743], [0.293], [0.084], [0.028], [-0.017], [0.221], [0.491], [0.032], [0.052], [0.046], [0.173], [0.004], [0.05], [0.194], [0.072], [0.058], [0.06], [-0.031]]}

Sum of the work: 2.728 eV. Energy above the relaxed shape: 2.840 eV

# COC(=O)C[SiH2]c1ccc([N+](=O)[O-])cc1

{"atoms": ["C", "O", "C", "O", "C", "Si", "C", "C", "C", "C", "N", "O", "O", "C", "C", "H", "H", "H", "H", "H", "H", "H", "H", "H", "H", "H"],
 "positions": [[2.413, -1.836, 0.208], [2.156, -0.998, -0.736], [1.337, -1.348, -1.665], [0.846, -2.433, -1.69], [0.981, -0.256, -2.734], [-0.755, 0.309, -2.427], [-0.99, 0.597, -0.609], [-0.747, 1.92, -0.032], [-0.888, 2.139, 1.283], [-1.102, 0.982, 2.135], [-1.198, 1.22, 3.614], [-1.495, 0.259, 4.249], [-1.116, 2.329, 4.092], [-1.304, -0.287, 1.618], [-1.235, -0.481, 0.206], [1.476, -2.027, 0.779], [2.81, -2.814, -0.083], [3.166, -1.397, 0.923], [1.733, 0.467, -2.728], [1.009, -0.779, -3.824], [-1.693, -0.635, -2.871], [-0.856, 1.679, -3.088], [-0.502, 2.796, -0.636], [-0.716, 3.043, 1.854], [-1.608, -1.16, 2.323], [-1.406, -1.464, -0.194]],
 "displacements": [[0.012, 0.002, -0.077], [-0.001, -0.078, 0.052], [0.041, 0.018, 0.05], [0.061, 0.026, -0.015], [-0.018, 0.066, 0.009], [-0.024, -0.055, 0.004], [-0.036, -0.044, -0.011], [0.024, 0.015, -0.005], [-0.018, 0.041, -0.062], [0.052, -0.019, -0.007], [0.059, 0.03, 0.017], [-0.003, 0.054, -0.031], [-0.017, 0.008, 0.06], [0.046, -0.019, -0.003], [0.014, -0.043, -0.041], [0.003, 0.031, -0.029], [-0.015, -0.053, 0.015], [0.065, -0.061, -0.019], [-0.003, -0.011, -0.027], [-0.003, 0.006, -0.095], [0.037, -0.028, 0.036], [0.019, 0.029, 0.052], [0.048, 0.04, 0.022], [0.016, -0.025, 0.055], [-0.033, -0.07, 0.04], [-0.01, -0.037, -0.024]],
 "forces": [[1.006, -3.565, 6.007], [0.936, 5.234, -3.268], [-1.429, 0.7, -2.892], [-0.892, -1.527, -0.107], [0.201, -3.584, -1.201], [0.762, 2.383, 0.134], [0.812, 1.608, -0.009], [-0.438, -0.772, -1.904], [0.285, -1.919, 3.47], [0.052, 1.374, -1.042], [-0.722, 0.326, -1.541], [-0.26, -2.28, 1.454], [0.606, 1.093, -0.53], [-0.689, -1.485, 1.145], [-0.264, 0.613, 1.603], [0.648, -0.179, -0.033], [-0.134, 0.166, -0.396], [-0.823, -0.25, -0.809], [0.94, 1.491, 0.038], [-0.042, 1.014, 2.593], [-0.937, -0.955, -0.578], [-0.204, -0.768, 0.149], [-0.143, -0.554, -0.259], [-0.074, 0.276, -0.572], [0.829, 1.758, -1.356], [-0.028, -0.197, -0.093]],
 "work": [[0.229], [0.29], [0.095], [0.046], [0.125], [0.074], [0.05], [0.006], [0.149], [0.008], [0.03], [0.084], [0.017], [0.003], [0.048], [0.001], [0.006], [0.011], [0.01], [0.12], [0.014], [0.009], [0.017], [0.02], [0.102], [-0.005]]}

Sum of the work: 1.562 eV. Energy above the relaxed shape: 1.540 eV

# C=Cc1ccc(CF)o1

{"atoms": ["C", "C", "C", "C", "C", "C", "C", "F", "O", "H", "H", "H", "H", "H", "H", "H"],
 "positions": [[-2.943, -0.799, -1.014], [-1.917, -0.965, -0.174], [-0.68, -0.214, -0.23], [-0.199, 0.775, -1.037], [1.107, 1.084, -0.559], [1.331, 0.265, 0.503], [2.468, 0.117, 1.429], [2.216, 0.756, 2.64], [-0.073, -0.775, 0.776], [-3.839, -1.393, -0.913], [-2.913, -0.072, -1.813], [-1.974, -1.699, 0.62], [-0.713, 1.224, -1.869], [1.792, 1.819, -0.944], [2.657, -0.931, 1.654], [3.357, 0.57, 0.993]],
 "displacements": [[0.0, 0.0, 0.0], [0.0, 0.0, 0.0], [0.0, 0.0, 0.0], [0.0, 0.0, 0.0], [0.0, 0.0, 0.0], [0.0, 0.0, 0.0], [0.0, 0.0, 0.0], [0.0, 0.0, 0.0], [-0.324, -0.24, 0.063], [0.0, 0.0, 0.0], [0.0, 0.0, 0.0], [0.0, 0.0, 0.0], [0.0, 0.0, 0.0], [0.0, 0.0, 0.0], [0.0, 0.0, 0.0], [0.0, 0.0, 0.0]],
 "forces": [[-0.142, -0.174, 0.114], [-2.022, 0.422, -1.723], [-3.716, -1.429, -0.76], [-0.143, -0.285, 0.214], [-0.826, -1.544, 1.22], [-0.006, -1.098, 1.116], [-0.644, -0.396, 0.207], [0.085, 0.017, 0.021], [7.385, 4.469, -0.348], [-0.06, 0.004, -0.05], [0.009, 0.02, -0.021], [-0.016, 0.068, -0.086], [-0.066, -0.103, 0.072], [0.123, -0.039, 0.128], [0.065, 0.021, 0.011], [-0.026, 0.044, -0.113]],
 "work": [[0.0], [0.0], [0.0], [0.0], [0.0], [0.0], [0.0], [0.0], [1.744], [0.0], [0.0], [0.0], [0.0], [0.0], [0.0], [0.0]]}

Sum of the work: 1.744 eV. Energy above the relaxed shape: 2.241 eV